Conformers, calculated (isolated molecules, atoms numbered as in the SMILES, hydrogens last, ±0.1 kcal/mol):

O/N=C/c1nsnc1[C@@H](CB(O)O)c1nnns1:

conformer	shape	energy above the lowest (kcal/mol)
1	H19-O1-N2-C3 -178°; N2-C3-C4-N5 176°; N7-C8-C9-C10 -6°; C8-C9-C10-B11 -59°; C9-C10-B11-O12 -27°	0.00
2	H19-O1-N2-C3 177°; N2-C3-C4-N5 -173°; N7-C8-C9-C10 103°; C8-C9-C10-B11 -58°; C9-C10-B11-O12 -74°	2.46
3	H19-O1-N2-C3 179°; N2-C3-C4-N5 174°; N7-C8-C9-C10 112°; C8-C9-C10-B11 -69°; C9-C10-B11-O12 -33°	2.47
4	H19-O1-N2-C3 179°; N2-C3-C4-N5 -6°; N7-C8-C9-C10 -18°; C8-C9-C10-B11 59°; C9-C10-B11-O12 38°	4.57

O/N=C\c1nsnc1[C@@H](CB(O)O)c1nnns1:

conformer	shape	energy above the lowest (kcal/mol)
1	H19-O1-N2-C3 -179°; N2-C3-C4-N5 134°; N7-C8-C9-C10 -77°; C8-C9-C10-B11 -145°; C9-C10-B11-O12 133°; hydrogen bond O13-H···N15 1.92 Å	0.00
2	H19-O1-N2-C3 180°; N2-C3-C4-N5 8°; N7-C8-C9-C10 -18°; C8-C9-C10-B11 -61°; C9-C10-B11-O12 163°	7.48
3	H19-O1-N2-C3 -180°; N2-C3-C4-N5 -2°; N7-C8-C9-C10 -19°; C8-C9-C10-B11 60°; C9-C10-B11-O12 37°	8.85

O/N=C/c1nsnc1O:

conformer	shape	energy above the lowest (kcal/mol)
1	H10-O1-N2-C3 180°; N2-C3-C4-N5 180°; N7-C8-O9-H12 -180°; hydrogen bond O9-H···N2 1.93 Å	0.00
2	H10-O1-N2-C3 180°; N2-C3-C4-N5 179°; N7-C8-O9-H12 0°	4.14
3	H10-O1-N2-C3 180°; N2-C3-C4-N5 -1°; N7-C8-O9-H12 1°	5.21

O/N=C\c1nsnc1O:

conformer	shape	energy above the lowest (kcal/mol)
1	H10-O1-N2-C3 -180°; N2-C3-C4-N5 156°; N7-C8-O9-H12 -164°; hydrogen bond O9-H···O1 1.74 Å	0.00
2	H10-O1-N2-C3 0°; N2-C3-C4-N5 -1°; N7-C8-O9-H12 0°; hydrogen bond O1-H···N5 1.83 Å	1.47
3	H10-O1-N2-C3 -180°; N2-C3-C4-N5 0°; N7-C8-O9-H12 0°	2.92
4	H10-O1-N2-C3 179°; N2-C3-C4-N5 132°; N7-C8-O9-H12 0°	3.41